Distorted molecules: computed positions (Å) and forces (eV/Å, ±0.009); atoms in the order of the SMILES, hydrogens last

# C#CC/C=C(\CCO)C1CC1

Energy above the relaxed shape: 0.631 eV

atom x y z Fx Fy Fz
C1 1.180 -3.559 -0.741 0.013 -0.012 0.003
C2 0.255 -2.817 -0.957 0.011 -0.002 0.005
C3 -0.841 -1.869 -1.170 -0.027 -0.018 -0.006
C4 -0.957 -0.929 0.000 0.020 0.017 -0.015
C5 -0.755 0.395 -0.017 0.079 0.151 -0.101
C6 -0.404 1.179 -1.255 -0.012 -0.044 -0.059
C7 1.103 1.361 -1.415 -0.004 -0.021 -0.041
O8 1.772 0.135 -1.642 0.001 0.026 -0.024
C9 -0.816 1.208 1.229 0.512 -1.173 0.821
C10 0.437 1.428 2.048 -0.636 -1.334 0.021
C11 -0.682 0.489 2.612 -1.654 10.386 -0.572
H12 1.990 -4.224 -0.568 -0.014 0.012 -0.005
H13 -1.772 -2.430 -1.288 0.018 0.009 0.001
H14 -0.660 -1.333 -2.099 -0.004 0.008 -0.007
H15 -1.204 -1.404 0.940 -0.016 -0.008 -0.001
H16 -0.792 0.701 -2.154 0.007 0.020 0.006
H17 -0.864 2.168 -1.189 -0.005 0.017 -0.002
H18 1.511 1.876 -0.542 0.012 0.009 0.023
H19 1.305 1.974 -2.292 0.001 -0.005 0.015
H20 1.583 -0.459 -0.910 -0.005 -0.015 0.024
H21 -1.456 2.080 1.153 -0.149 -0.155 0.241
H22 1.320 0.884 1.745 0.079 0.137 -0.163
H23 0.618 2.411 2.454 -0.112 -0.106 0.267
H24 -0.547 -0.447 2.692 1.015 -6.502 0.465
H25 -1.303 1.055 3.381 0.870 -1.396 -0.897

# CO/C=C\[C@@H](C=O)CC#N

Energy above the relaxed shape: 0.378 eV

atom x y z Fx Fy Fz
C1 3.084 0.028 -0.419 0.010 -0.005 0.005
O2 1.822 -0.193 0.199 0.003 0.006 -0.010
C3 1.073 0.924 0.330 -0.038 -0.054 0.012
C4 -0.251 0.875 0.488 -0.079 0.006 0.117
C5 -1.040 -0.400 0.452 -0.266 0.157 -1.425
C6 -1.812 -0.584 1.688 6.058 0.021 3.655
O7 -2.943 -0.670 1.899 -4.731 -0.258 -0.265
C8 -2.053 -0.425 -0.696 0.140 0.058 -0.521
C9 -1.375 -0.356 -1.989 -0.073 0.010 -0.058
N10 -0.814 -0.303 -2.998 0.022 -0.005 0.001
H11 3.619 -0.914 -0.377 -0.004 -0.004 0.000
H12 3.646 0.791 0.121 -0.001 0.004 0.000
H13 2.953 0.330 -1.457 -0.005 -0.001 -0.003
H14 1.613 1.864 0.319 -0.009 0.005 -0.013
H15 -0.782 1.808 0.623 0.007 -0.002 0.005
H16 -0.335 -1.228 0.343 -0.093 -0.023 0.163
H17 -1.078 -0.627 2.653 -0.960 0.089 -1.666
H18 -2.654 -1.332 -0.654 0.009 -0.009 0.002
H19 -2.740 0.416 -0.609 0.012 0.004 0.001